**Conformers of CC(=O)Nc1ccccc1S(N)(=O)=O, computed (isolated molecules, atoms numbered as in the SMILES, hydrogens last, from a machine-learned potential, ±0.4 kJ/mol)**

conformer: shape | energy above the lowest (kJ/mol)
1: C1-C2-N4-C5 179°; C2-N4-C5-C6 -20°; C9-C10-S11-N12 106°; C10-S11-N12-H23 63°; hydrogen bond N4-H···O13 1.94 Å | 0.00
2: C1-C2-N4-C5 -179°; C2-N4-C5-C6 -19°; C9-C10-S11-N12 108°; C10-S11-N12-H23 -90°; hydrogen bond N4-H···O13 1.96 Å | 1.91
3: C1-C2-N4-C5 -179°; C2-N4-C5-C6 17°; C9-C10-S11-N12 -106°; C10-S11-N12-H23 -143°; hydrogen bond N4-H···O13 1.95 Å | 1.92
4: C1-C2-N4-C5 169°; C2-N4-C5-C6 124°; C9-C10-S11-N12 -87°; C10-S11-N12-H23 155°; hydrogen bond N12-H···O3 1.96 Å | 11.43
5: C1-C2-N4-C5 24°; C2-N4-C5-C6 -81°; C9-C10-S11-N12 120°; C10-S11-N12-H23 -122°; hydrogen bond N4-H···O14 2.23 Å | 13.92